Computed enthalpies of homolysis (gas phase, 298.15 K, machine-learned potential, ±0.02 eV)

**CCCNS(=O)(=O)COC**

bond: radicals formed; enthalpy of homolysis (eV)
C-S: CCCN[S](=O)=O + [CH2]OC; 3.005
N-S: CCC[NH] + COC[S](=O)=O; 3.199
C-C: ethyl radical, [CH2]C + [CH2]NS(=O)(=O)COC; 3.672
C-O: CCCNS(=O)(=O)C[O] + methyl radical, [CH3]; 3.728
C-O: [CH2]S(=O)(=O)NCCC + methoxy radical, C[O]; 3.741
C-C: methyl radical, [CH3] + [CH2]CNS(=O)(=O)COC; 3.916
C-N: [CH2]CC + COCS([NH])(=O)=O; 3.934
C-H: CC[CH]NS(=O)(=O)COC + hydrogen atom, [H]; 4.097
C-H: CCCNS(=O)(=O)[CH]OC + hydrogen atom, [H]; 4.202
C-H: [CH2]OCS(=O)(=O)NCCC + hydrogen atom, [H]; 4.247
C-H: C[CH]CNS(=O)(=O)COC + hydrogen atom, [H]; 4.304
N-H: CCC[N]S(=O)(=O)COC + hydrogen atom, [H]; 4.393
C-H: [CH2]CCNS(=O)(=O)COC + hydrogen atom, [H]; 4.408

**CCCNS(=O)(=O)CS**

C-S: CCCN[S](=O)=O + [CH2]S; 2.942
N-S: CCC[NH] + O=[S](=O)CS; 3.308
C-S: [CH2]S(=O)(=O)NCCC + sulfanyl radical, [SH]; 3.335
C-C: ethyl radical, [CH2]C + [CH2]NS(=O)(=O)CS; 3.674
S-H: CCCNS(=O)(=O)C[S] + hydrogen atom, [H]; 3.857
C-N: [CH2]CC + [NH]S(=O)(=O)CS; 3.943
C-C: methyl radical, [CH3] + [CH2]CNS(=O)(=O)CS; 3.950
C-H: CCCNS(=O)(=O)[CH]S + hydrogen atom, [H]; 4.035
C-H: CC[CH]NS(=O)(=O)CS + hydrogen atom, [H]; 4.093
C-H: C[CH]CNS(=O)(=O)CS + hydrogen atom, [H]; 4.308
C-H: [CH2]CCNS(=O)(=O)CS + hydrogen atom, [H]; 4.384
N-H: CCC[N]S(=O)(=O)CS + hydrogen atom, [H]; 4.394